**Geometry (calculated, isolated molecules, Å, at the energy minimum)**

27
C9H16OSi
H -1.4190 1.1639 -2.2573
H 2.2395 0.3966 3.2440
H 2.4585 -0.5966 1.8058
H -0.9579 -2.6678 -4.0309
C -0.7536 0.6256 -2.9153
C -0.7302 -0.8739 -2.7839
C -0.6068 -1.1540 2.8285
C -0.2346 0.1800 0.1217
H -1.6751 1.9111 2.4386
H 2.4614 1.1639 1.6741
H 1.3096 -0.0835 -2.9355
H -0.1603 2.7588 2.1330
H -0.4318 1.9649 3.6860
H -1.3330 -1.3297 -2.0118
H -0.1728 -2.0926 2.4822
H -0.4401 -1.0825 3.9046
H -1.2809 0.1798 -0.1871
C -0.5065 -1.6619 -4.0117
C 0.6957 0.0874 -0.8406
H 1.7449 0.0820 -0.5631
H -0.6460 1.0036 -3.9209
C 0.4402 -0.0162 -2.2971
Si 0.1475 0.3057 1.9378
O 0.1352 -1.2610 -4.9574
H -1.6840 -1.2028 2.6627
C 1.9982 0.3175 2.1829
C -0.5981 1.8817 2.6107

Structure: C[Si](C)(C)/C=C/[C@@H]1C[C@H]1C=O

27
C9H16OSi
C -2.4588 -1.4717 -2.0727
H 2.2893 -1.5776 -0.2400
C 1.5183 0.2790 0.5710
H -3.0496 0.2996 0.5631
H 1.4591 0.5304 4.0172
H -0.4281 1.9070 -1.3408
H 2.9025 1.9535 0.9284
H 3.7198 0.3870 0.4211
H -2.6357 -2.4333 -1.5889
H -2.0521 1.7574 -2.0083
H -0.6679 1.1175 -2.8968
H -2.1650 -1.1029 1.1656
H 0.4016 -2.2486 -1.4796
C 1.5273 0.9912 3.0178
H -3.4257 -0.9862 -2.2118
H 2.5063 -0.8092 2.2593
H 0.6968 0.9806 0.5361
C 2.1464 0.1653 1.9635
C 2.8542 0.8788 0.8388
C 1.4029 -0.9465 -0.2359
C -2.0585 -0.1504 0.6446
C -1.0928 1.2482 -1.9008
C 0.3161 -1.3123 -0.9331
O 1.0980 2.1080 2.8282
Si -1.3161 -0.4029 -1.0531
H -2.0393 -1.6669 -3.0609
H -1.4491 0.5051 1.2680

Structure: C[Si](C)(C)/C=C\[C@@H]1C[C@H]1C=O

29
C10H15N3O
C 1.8251 -2.4777 2.7057
H -0.0149 -2.9801 1.9410
H 1.0508 -4.4513 3.2053
H -1.7269 1.5275 -3.7030
C 0.8361 0.8066 -0.0514
C -0.4088 0.6283 -0.6632
H -3.0231 1.2755 -0.9166
C -1.2654 0.8552 -2.9786
H 0.0897 3.3646 -1.0206
C -0.0969 2.7880 -1.9276
N -0.7403 -1.3623 0.4609
H -0.3289 0.4883 -3.4008
C 0.4412 -1.2274 1.0606
H -2.8159 2.7831 -1.8253
H -2.1987 2.6514 -0.1738
H -1.9251 0.0060 -2.8152
C 1.2888 -0.1404 0.8392
C 1.7818 -3.7249 3.5525
H 2.7713 -4.1717 3.5555
H 1.4414 1.6727 -0.2698
H 1.5374 -3.4397 4.5745
C -2.3489 2.1076 -1.1074
O 2.7603 -1.7021 2.7423
N 0.7187 -2.2906 1.9195
H 2.2355 -0.0697 1.3469
H 0.8612 2.4737 -2.3435
H -0.5703 3.4519 -2.6506
N -1.1594 -0.4416 -0.3929
C -1.0159 1.5993 -1.6637

Structure: CC(=O)Nc1ccc(C(C)(C)C)nn1

34
C15H17ClO
C -2.9877 3.5339 2.8483
C -0.6782 1.5696 1.1001
H -1.2689 -2.9904 -3.0823
C -1.4537 3.5079 2.6813
H 1.6142 -0.0241 1.3279
H -0.9203 4.4509 2.5840
C 0.7199 -3.4409 -3.7342
C -0.2153 -2.9030 -2.8626
Cl 0.1858 -4.2487 -5.1689
C 1.5817 -2.1400 -1.4192
C 0.2209 -2.2502 -1.7170
H 3.5591 -2.5580 -2.1499
H -0.9851 2.9115 3.4651
C -1.6500 2.6531 1.4030
H -0.5171 -1.8243 -1.0526
H -3.8667 2.1842 1.2391
H -3.3929 3.4622 3.8545
H 0.2044 -0.9526 0.8030
C 2.0799 -3.3250 -3.4796
C 2.0395 -1.4807 -0.1773
H 3.8435 -2.5679 0.0425
H -1.7633 3.3113 0.5388
H 2.7957 -3.7288 -4.1800
C 3.1970 -1.7886 0.4190
C -0.0812 1.4617 -0.0909
C 2.4995 -2.6732 -2.3291
H -2.9909 1.3685 2.5499
H -3.4247 4.3976 2.3493
H -0.2759 2.1653 -0.8891
C 1.1288 -0.4747 0.4591
H 3.5112 -1.2730 1.3153
H -0.4701 0.8641 1.8955
C -3.0506 2.2789 1.9523
O 0.8115 0.5236 -0.4954

Structure: C=C(CO/C=C/C1CCC1)c1ccc(Cl)cc1

34
C15H17ClO
H 2.1593 -2.9487 2.6963
C -0.9724 -0.4589 -1.7599
C 1.4977 -1.2418 1.3553
H -0.0589 3.4188 -2.4341
H 1.4754 1.8597 -2.0027
C -0.3729 0.8028 -1.7178
C -0.2619 -1.5795 -2.1718
O -1.9835 0.9304 0.7309
H 2.2864 -0.6188 1.7797
H -1.3905 4.0859 -1.3435
C -0.8372 3.2317 -1.7086
C -1.0275 1.4479 1.5637
C 0.1077 -0.7619 1.8469
H -3.1288 1.3020 -0.8707
C 1.2961 -2.5248 2.1892
H -1.1117 2.5123 1.7600
H 0.5900 1.1674 2.8134
Cl 1.9686 -2.8378 -3.0277
H -2.6477 2.7566 0.0106
C 0.2650 -1.7461 3.0335
C -1.1338 1.9961 -1.2891
H -0.7316 -2.5515 -2.2036
C 1.0695 -1.4424 -2.5366
H 2.7410 -0.1196 -2.7555
H -0.6246 -2.2653 3.3841
C 0.9752 0.9043 -2.0747
H 0.7465 -1.2499 3.8771
H 1.6478 -1.3310 0.2813
C -2.2994 1.7866 -0.3566
H -2.0041 -0.5789 -1.4632
H 0.8126 -3.3017 1.5984
C 1.6977 -0.2049 -2.4897
H -0.6629 -1.1230 1.1667
C -0.0872 0.6844 2.1187

Structure: C=C(CO/C=C\C1CCC1)c1ccc(Cl)cc1

25
C9H16
C -1.0790 -2.1390 1.4626
H -2.1993 -0.6603 0.5071
H -0.1784 -3.0300 3.3425
C 0.0359 0.9980 0.3189
H -2.3512 -2.2574 -0.1879
H 1.8053 1.2248 1.5571
C 1.1720 1.8291 0.9067
H 2.4137 0.4983 -1.1212
H -1.1524 2.7433 -0.1401
H 0.7746 2.6558 1.4956
H 1.9142 -1.0352 -1.8211
C 1.5497 -0.0797 -1.4435
H 1.0812 -0.8404 0.4932
H -1.6644 1.3073 -1.0185
C 0.5576 -0.3071 -0.3065
H 1.7995 2.2562 0.1242
H -0.1998 2.1633 -1.4987
H -0.6078 0.7096 1.1550
H -0.1136 -2.1580 -1.1440
C -1.6356 -1.5560 0.2428
H 1.0837 0.4451 -2.2785
C -0.5948 -2.6114 2.4607
C -0.5625 -1.2241 -0.7990
H -1.0548 -0.7765 -1.6656
C -0.7940 1.8443 -0.6415

Structure: C#CCC[C@@H](C)C(C)C